## Geometry and vibrations (computed, isolated molecules, Å, at the energy minimum)

### Cc1onc2c1[C@@](CCO)(NC(=O)C1CCSCC1)CNC2, C15H23N3O3S

45
C15H23N3O3S
H -1.577 -3.017 -3.425
C -2.982 2.342 -0.056
C 1.616 -0.583 1.832
C -0.388 1.916 -2.562
H 2.204 -2.642 1.875
C -2.405 -0.011 0.001
C 0.669 1.382 -3.459
C -1.973 2.471 -1.157
C -1.095 0.081 -0.820
H -3.238 -0.173 -0.687
C 1.180 -0.488 3.296
H 0.715 -1.432 3.582
H -2.972 -1.429 -2.458
H 4.639 -2.253 2.242
H 1.411 0.823 -2.893
H 4.392 -0.512 2.142
H 0.041 -1.031 -2.263
C -0.935 -1.106 -1.781
C 3.919 -1.457 2.420
C 2.653 -1.685 1.609
H -0.932 -2.021 -1.188
N 0.051 0.119 0.106
H -2.338 -0.873 0.660
C -1.112 1.403 -1.530
H -2.074 -0.253 -3.411
H -1.940 1.375 1.410
H 0.425 0.297 3.398
H 0.240 0.712 -4.204
H 2.055 0.377 1.536
H 2.912 -1.725 0.547
N -2.709 1.178 0.781
H -3.004 3.240 0.557
O -1.627 -2.160 -3.853
C -1.988 -1.197 -2.874
S 3.613 -1.461 4.200
O -0.780 3.181 -2.796
C 2.344 -0.177 4.224
H 2.007 -0.112 5.258
C 0.394 -0.868 0.977
H 2.800 0.781 3.962
H -3.976 2.224 -0.494
H 0.631 0.939 0.076
O -0.233 -1.910 1.088
N -1.794 3.533 -1.894
H 1.161 2.204 -3.974

Vibrational wavenumbers, cm⁻¹: 7, 30, 39, 46, 58, 80, 89, 95, 107, 136, 161, 180, 194, 204, 231, 238, 262, 273, 282, 306, 329, 334, 349, 360, 387, 395, 414, 460, 464, 489, 500, 538, 613, 633, 651, 654, 678, 708, 720, 755, 768, 782, 791, 810, 828, 844, 886, 914, 921, 938, 959, 980, 997, 1012, 1026, 1034, 1046, 1052, 1062, 1065, 1073, 1089, 1092, 1112, 1141, 1144, 1150, 1169, 1193, 1203, 1220, 1230, 1244, 1277, 1280, 1304, 1308, 1315, 1328, 1337, 1342, 1350, 1352, 1364, 1374, 1383, 1399, 1414, 1418, 1430, 1469, 1470, 1476, 1481, 1482, 1489, 1492, 1493, 1498, 1499, 1508, 1521, 1530, 1537, 1671, 1733, 3002, 3021, 3026, 3029, 3032, 3035, 3045, 3048, 3053, 3058, 3090, 3093, 3097, 3108, 3109, 3110, 3117, 3120, 3133, 3150, 3518, 3639, 3838
Zero-point energy: 999 kJ/mol
Entropy at 298.15 K (vibrations below 60 cm^-1 counted as 60): 646.7 J/(mol K)
Rotational constants (GHz): 0.420, 0.134, 0.126

### Cc1oncc1CO, C5H7NO2

15
C5H7NO2
C -1.387 0.913 -1.013
C 1.384 0.589 1.344
H 2.336 0.851 0.885
H 1.410 -0.464 1.608
H -2.197 0.691 -1.689
H -1.484 -1.829 -0.810
O -0.007 2.118 0.102
C -0.600 -1.481 -0.270
C 0.268 0.838 0.401
C -0.575 0.011 -0.275
H 0.741 -1.665 -1.666
H 1.262 1.188 2.244
O 0.583 -2.060 -0.806
H -0.667 -1.864 0.747
N -1.069 2.163 -0.802

Vibrational wavenumbers, cm⁻¹: 40, 88, 153, 218, 243, 294, 385, 434, 637, 644, 690, 749, 901, 905, 946, 970, 1012, 1054, 1068, 1169, 1216, 1235, 1281, 1354, 1403, 1422, 1445, 1483, 1494, 1522, 1525, 1676, 3034, 3056, 3101, 3128, 3153, 3240, 3837
Zero-point energy: 312 kJ/mol
Entropy at 298.15 K (vibrations below 60 cm^-1 counted as 60): 370.2 J/(mol K)
Rotational constants (GHz): 3.297, 1.822, 1.268

### Cc1onnc1[N+](=O)[O-], C3H3N3O3

12
C3H3N3O3
H -1.039 1.949 -1.256
C 0.119 -0.671 0.642
H -0.178 0.590 -2.021
N -1.609 -0.361 1.860
O -1.606 0.612 0.772
C -0.247 1.216 -1.135
O 1.860 -0.840 -0.776
C -0.522 0.377 0.052
O 1.764 -2.219 0.909
N -0.592 -1.072 1.734
N 1.340 -1.299 0.238
H 0.711 1.718 -1.018

Vibrational wavenumbers, cm⁻¹: 46, 80, 196, 204, 263, 317, 444, 510, 609, 652, 677, 690, 774, 845, 985, 1011, 1065, 1189, 1267, 1357, 1412, 1426, 1475, 1481, 1492, 1591, 1647, 3069, 3146, 3172
Zero-point energy: 198 kJ/mol
Entropy at 298.15 K (vibrations below 60 cm^-1 counted as 60): 369.9 J/(mol K)
Rotational constants (GHz): 2.821, 1.663, 1.053

### Cc1sc(B(O)O)c(OC(=O)[C@@H]2CC[C@@H]3CCO[C@H]3C2)c1C, C15H21BO5S

43
C15H21BO5S
C 3.920 -0.385 -1.905
H 6.055 -0.269 -1.760
H -1.544 1.650 -2.391
H 3.535 -1.097 1.134
B 0.233 0.964 -2.829
H 5.471 -1.141 -3.175
O -0.702 1.450 -1.974
C 2.016 0.458 -0.937
C 3.322 -0.052 -0.717
C -3.003 -0.361 1.514
H -5.355 0.713 -0.016
C -4.094 -0.963 0.640
C -0.286 0.645 1.891
O -3.366 1.166 -0.197
C -4.433 0.209 -0.303
H -0.113 -1.023 3.248
H -4.963 -1.307 1.196
H -1.898 2.089 1.902
S 2.881 -0.068 -3.232
C 1.602 0.522 -2.244
H -2.454 -1.887 2.953
H -3.692 -1.808 0.077
O -0.081 0.872 -4.157
H 3.715 0.649 1.263
O 0.837 -1.192 0.766
H -0.892 2.152 0.443
C -1.356 1.489 1.168
H -1.344 0.156 3.676
H -1.746 -0.106 -0.194
H 5.400 -1.897 -1.585
C -2.310 0.529 0.505
H -1.534 -1.925 1.454
H -4.525 -0.119 -1.340
H -3.465 0.295 2.261
C 0.631 -0.015 0.884
H 5.016 -0.317 0.566
H 0.609 0.494 -4.702
C -0.901 -0.391 2.840
C 5.286 -0.954 -2.119
H 0.349 1.326 2.464
C -1.987 -1.261 2.192
O 1.230 0.925 0.103
C 3.936 -0.214 0.636

Vibrational wavenumbers, cm⁻¹: 4, 27, 48, 51, 57, 62, 68, 89, 99, 109, 119, 135, 164, 209, 228, 252, 271, 283, 300, 314, 323, 334, 348, 363, 389, 436, 482, 493, 506, 510, 516, 521, 555, 591, 594, 631, 652, 664, 685, 712, 736, 805, 816, 847, 865, 875, 881, 919, 947, 959, 964, 978, 986, 1010, 1020, 1023, 1039, 1044, 1066, 1077, 1100, 1106, 1115, 1122, 1142, 1151, 1166, 1172, 1197, 1209, 1229, 1234, 1246, 1264, 1290, 1309, 1324, 1344, 1354, 1360, 1374, 1377, 1391, 1398, 1407, 1412, 1419, 1428, 1442, 1450, 1482, 1486, 1490, 1497, 1500, 1501, 1506, 1508, 1520, 1534, 1617, 1799, 2962, 3007, 3033, 3039, 3039, 3040, 3044, 3047, 3056, 3057, 3087, 3090, 3097, 3106, 3108, 3117, 3127, 3130, 3140, 3844, 3882
Zero-point energy: 928 kJ/mol
Entropy at 298.15 K (vibrations below 60 cm^-1 counted as 60): 655.3 J/(mol K)
Rotational constants (GHz): 0.463, 0.175, 0.139

### Cc1sc(B(O)O)c(OC(=O)[C@@H]2CC[C@H]3CCO[C@@H]3C2)c1C, C15H21BO5S

43
C15H21BO5S
O 4.701 2.219 -1.816
H -1.188 -0.207 1.211
H -2.405 3.291 -0.761
C -4.903 0.708 1.686
O -3.868 -0.275 1.511
H 1.206 -3.225 -0.004
B 3.591 1.673 -1.248
O 1.201 0.057 -0.226
H -5.865 0.273 1.415
O 2.480 2.456 -1.239
H -0.445 1.966 -0.090
C -1.745 -0.487 0.315
H 5.453 1.628 -1.847
S 4.970 -0.720 -0.382
C 2.749 -1.779 0.314
C 0.306 -0.522 -1.090
C 4.799 -3.283 0.723
H -4.693 2.863 1.295
C 4.095 -2.042 0.274
C -3.128 0.111 0.371
C 3.565 0.238 -0.635
C -3.089 1.624 0.445
H -4.925 0.972 2.742
O 0.602 -1.417 -1.828
H -1.785 -1.576 0.259
H 0.939 -2.175 1.384
C -1.043 1.622 -0.938
H 5.875 -3.191 0.590
H 2.135 -3.467 1.480
H -0.562 1.988 -1.847
H -1.617 -0.259 -1.818
C -4.544 1.912 0.788
H -3.054 1.939 -1.680
C -2.455 2.202 -0.804
H -2.466 1.880 1.309
C 1.701 -2.716 0.823
C 2.483 -0.487 -0.208
H -5.149 1.910 -0.120
C -1.062 0.087 -0.943
H -3.674 -0.181 -0.541
H 1.747 2.015 -0.803
H 4.461 -4.148 0.154
H 4.606 -3.477 1.778

Vibrational wavenumbers, cm⁻¹: 17, 27, 45, 50, 62, 73, 74, 85, 101, 118, 132, 145, 162, 177, 195, 252, 259, 272, 300, 314, 316, 323, 344, 350, 378, 454, 480, 489, 498, 520, 522, 533, 557, 575, 610, 634, 643, 682, 694, 722, 766, 799, 814, 839, 859, 878, 887, 925, 937, 951, 983, 992, 1008, 1014, 1021, 1032, 1040, 1059, 1065, 1076, 1088, 1106, 1118, 1128, 1142, 1160, 1172, 1188, 1214, 1224, 1233, 1248, 1267, 1273, 1294, 1305, 1316, 1337, 1349, 1363, 1364, 1374, 1385, 1398, 1407, 1415, 1420, 1425, 1430, 1455, 1487, 1490, 1496, 1497, 1500, 1504, 1508, 1510, 1520, 1535, 1617, 1817, 2931, 3010, 3028, 3034, 3039, 3040, 3044, 3045, 3057, 3062, 3084, 3090, 3096, 3101, 3106, 3108, 3121, 3127, 3130, 3842, 3893
Zero-point energy: 928 kJ/mol
Entropy at 298.15 K (vibrations below 60 cm^-1 counted as 60): 655.9 J/(mol K)
Rotational constants (GHz): 0.502, 0.133, 0.112

### Cc1sc(B(O)O)c(OC(=O)[C@@H]2CC[C@H]3CCO[C@H]3C2)c1C, C15H21BO5S

43
C15H21BO5S
C 0.528 3.071 -0.824
H 0.012 3.051 4.765
H -1.665 -3.580 0.584
H -0.590 4.530 -1.925
B 0.784 2.364 3.131
O 2.371 0.682 1.156
H 1.459 0.495 -2.189
C 0.111 3.718 -2.106
C -1.653 -1.449 0.951
H -2.705 -2.021 -3.034
C 2.078 -0.649 0.939
C 0.724 -0.988 0.375
C 0.802 -2.246 -0.480
O 1.600 1.517 3.819
H 3.017 0.851 -1.438
H -2.379 -1.596 1.752
C -2.901 -2.590 -0.926
O 2.896 -1.453 1.277
H 0.352 -0.166 -0.233
O -0.979 -1.634 -1.960
H 2.318 1.975 -2.604
C 1.395 2.017 -0.671
H -0.500 -3.596 -1.512
H 2.198 1.035 3.241
H 1.194 -3.067 0.122
H -0.369 2.995 -2.765
H -0.283 -0.327 2.183
H -3.795 -2.205 -0.437
C -0.562 -2.620 -1.015
H -1.964 -0.553 0.406
H 1.487 -2.102 -1.317
C -1.694 -2.652 0.009
H 0.974 4.128 -2.631
S -0.079 3.617 0.684
C 2.085 1.295 -1.786
C -2.407 -1.663 -2.048
O -0.078 3.164 3.816
H 0.067 -2.053 2.126
C 1.518 1.678 0.702
H -3.128 -3.579 -1.320
H -2.768 -0.642 -1.928
C -0.266 -1.200 1.529
C 0.798 2.448 1.583

Vibrational wavenumbers, cm⁻¹: 22, 29, 30, 46, 70, 72, 81, 87, 109, 119, 127, 149, 158, 178, 223, 246, 265, 276, 288, 300, 308, 327, 330, 349, 386, 434, 483, 492, 509, 516, 557, 561, 571, 624, 657, 668, 692, 705, 713, 730, 736, 772, 794, 831, 834, 879, 898, 911, 932, 943, 972, 986, 1006, 1018, 1033, 1037, 1040, 1051, 1066, 1069, 1076, 1083, 1110, 1120, 1127, 1138, 1148, 1159, 1206, 1221, 1236, 1240, 1242, 1275, 1300, 1324, 1335, 1344, 1354, 1359, 1372, 1387, 1394, 1399, 1407, 1419, 1420, 1422, 1425, 1449, 1481, 1488, 1491, 1493, 1498, 1500, 1502, 1506, 1518, 1538, 1610, 1824, 2981, 3027, 3028, 3032, 3037, 3042, 3052, 3057, 3067, 3080, 3082, 3086, 3096, 3097, 3103, 3114, 3115, 3126, 3128, 3811, 3858
Zero-point energy: 929 kJ/mol
Entropy at 298.15 K (vibrations below 60 cm^-1 counted as 60): 650.1 J/(mol K)
Rotational constants (GHz): 0.351, 0.197, 0.175